Conformers, calculated (isolated molecules, atoms numbered as in the SMILES, hydrogens last, machine-learned potential, ±0.1 kcal/mol)

CC[C@@]1(C(N)=O)C[C@H]2NCCC[C@]21Sc1ccccc1NN

conformer: shape | ΔE (kcal/mol)
1: C1-C2-C3-C4 -63°; C2-C3-C4-N5 133°; C3-C4-N5-H28 5°; C12-C13-S14-C15 -49°; C13-S14-C15-C16 100° | 0.00
2: C1-C2-C3-C4 -59°; C2-C3-C4-N5 113°; C3-C4-N5-H28 169°; C12-C13-S14-C15 -178°; C13-S14-C15-C16 73°; hydrogen bond N22-H···O6 2.17 Å | 0.39
3: C1-C2-C3-C4 71°; C2-C3-C4-N5 163°; C3-C4-N5-H28 171°; C12-C13-S14-C15 77°; C13-S14-C15-C16 -75°; hydrogen bond N22-H···O6 2.17 Å | 1.61
4: C1-C2-C3-C4 -56°; C2-C3-C4-N5 -59°; C3-C4-N5-H28 -167°; C12-C13-S14-C15 -144°; C13-S14-C15-C16 -92° | 1.66
5: C1-C2-C3-C4 -62°; C2-C3-C4-N5 -37°; C3-C4-N5-H28 -170°; C12-C13-S14-C15 29°; C13-S14-C15-C16 -92° | 3.83

C=C[C@@H](C)c1scnc1CN(C(N)=O)c1ccc(O)c(CC)c1

1: C1-C2-C3-C4 -3°; C2-C3-C5-S6 -49°; N8-C9-C10-N11 -101°; C9-C10-N11-C12 -108°; C10-N11-C12-N13 173° | 0.00
2: C1-C2-C3-C4 130°; C2-C3-C5-S6 -42°; N8-C9-C10-N11 70°; C9-C10-N11-C12 75°; C10-N11-C12-N13 -176° | 0.99
3: C1-C2-C3-C4 124°; C2-C3-C5-S6 -45°; N8-C9-C10-N11 81°; C9-C10-N11-C12 -87°; C10-N11-C12-N13 3°; hydrogen bond N13-H···N8 2.13 Å | 1.65
4: C1-C2-C3-C4 131°; C2-C3-C5-S6 138°; N8-C9-C10-N11 98°; C9-C10-N11-C12 127°; C10-N11-C12-N13 175° | 2.34
5: C1-C2-C3-C4 1°; C2-C3-C5-S6 128°; N8-C9-C10-N11 44°; C9-C10-N11-C12 69°; C10-N11-C12-N13 -176° | 2.56

CO[C@@]1(/C=N/O)C[C@@H]2CCCCC[C@@H]2N1

1: C1-O2-C3-C4 70°; O2-C3-C4-N5 -137°; C4-N5-O6-H20 -180°; hydrogen bond N15-H···N5 2.22 Å | 0.00
2: C1-O2-C3-C4 -71°; O2-C3-C4-N5 111°; C4-N5-O6-H20 -178° | 1.07
3: C1-O2-C3-C4 68°; O2-C3-C4-N5 -143°; C4-N5-O6-H20 -179° | 2.52

CO[C@@]1(/C=N\O)C[C@@H]2CCCCC[C@H]2N1

1: C1-O2-C3-C4 -62°; O2-C3-C4-N5 97°; C4-N5-O6-H20 179° | 0.00
2: C1-O2-C3-C4 68°; O2-C3-C4-N5 38°; C4-N5-O6-H20 -10°; hydrogen bond O6-H···O2 1.78 Å | 0.13
3: C1-O2-C3-C4 -75°; O2-C3-C4-N5 -160°; C4-N5-O6-H20 20°; hydrogen bond O6-H···N15 1.81 Å | 0.15
4: C1-O2-C3-C4 -45°; O2-C3-C4-N5 -60°; C4-N5-O6-H20 -178° | 0.69
5: C1-O2-C3-C4 178°; O2-C3-C4-N5 76°; C4-N5-O6-H20 -179° | 2.00